# Acidities, computed (isolated molecules, 298.15 K, machine-learned potential, ±0.5 kcal/mol)

## O=CCNS(=O)(=O)c1cccc(Cl)c1

{"ion_formed": "O=CC[N-]S(=O)(=O)c1cccc(Cl)c1", "atom": "N", "deprotonation_enthalpy_kcal_per_mol": 331.6}
{"ion_formed": "O=C[CH-]NS(=O)(=O)c1cccc(Cl)c1", "atom": "C", "deprotonation_enthalpy_kcal_per_mol": 337.6}

## NN=CC1CO1

{"ion_formed": "[NH-]N=CC1CO1", "atom": "N", "deprotonation_enthalpy_kcal_per_mol": 366.6}

## Nc1ccc(C(=O)C=O)cc1

{"ion_formed": "[NH-]c1ccc(C(=O)C=O)cc1", "atom": "N", "deprotonation_enthalpy_kcal_per_mol": 343.5}

## N#CC1CCCCCCN1

{"ion_formed": "N#C[C-]1CCCCCCN1", "atom": "C", "deprotonation_enthalpy_kcal_per_mol": 373.6}
{"ion_formed": "N#CC1CCCCCC[N-]1", "atom": "N", "deprotonation_enthalpy_kcal_per_mol": 374.4}

## C#CCCSCC#C

{"ion_formed": "[C-]#CCSCCC#C", "atom": "C", "deprotonation_enthalpy_kcal_per_mol": 369.6}
{"ion_formed": "[C-]#CCCSCC#C", "atom": "C", "deprotonation_enthalpy_kcal_per_mol": 373.3}

## CSc1cccc2ccc(S(C)(=O)=O)cc12

{"ion_formed": "[CH2-]S(=O)(=O)c1ccc2cccc(SC)c2c1", "atom": "C", "deprotonation_enthalpy_kcal_per_mol": 360.1}

## CC#CNC(=S)NOC(F)(F)F

{"ion_formed": "CC#CNC(=S)[N-]OC(F)(F)F", "atom": "N", "deprotonation_enthalpy_kcal_per_mol": 323.0}
{"ion_formed": "CC#C[N-]C(=S)NOC(F)(F)F", "atom": "N", "deprotonation_enthalpy_kcal_per_mol": 323.9}